Isomers (computed, gas phase, 298.15 K)

C8H6N2 (±0.2 kcal/mol)

isomer,enthalpy above the lowest of these (kcal/mol)
N#C[C@@H]1C=C[C@H](C#N)C=C1,0.4
N#C[C@@H]1C=C[C@@H](C#N)C=C1,0.0

C10H13NO2 (±0.2 kcal/mol)

isomer,enthalpy above the lowest of these (kcal/mol)
O=[N+]([O-])[C@@H]1C=C[C@@H](C2CCC2)C=C1,0.3
O=[N+]([O-])[C@@H]1C=C[C@H](C2CCC2)C=C1,0.0

C7H12N2O2Si (±0.5 kcal/mol)

isomer,enthalpy above the lowest of these (kcal/mol)
C[Si](C)(C)c1nocc1/C=N\O,29.4
CC(=O)c1onnc1[Si](C)(C)C,0.0

C16H28ClN5O2 (±0.3 kcal/mol)

isomer,enthalpy above the lowest of these (kcal/mol)
CN[C@H]1C[C@@H](N(CCO)CCCl)CO[C@H]1CCCc1nccnn1,3.8
CN[C@H]1C[C@H](N(CCO)CCCl)CO[C@H]1CCCc1nccnn1,3.4
CN[C@H]1C[C@H](N(CCO)CCCl)CO[C@@H]1CCCc1nccnn1,1.5
CN[C@H]1C[C@@H](N(CCO)CCCl)CO[C@@H]1CCCc1nccnn1,0.0

C10H12O3 (±0.2 kcal/mol)

isomer,enthalpy above the lowest of these (kcal/mol)
OCC/C(O)=C\Oc1ccccc1,2.2
OCC/C(O)=C/Oc1ccccc1,0.0

C9H8N10OS (±0.3 kcal/mol)

isomer,enthalpy above the lowest of these (kcal/mol)
NCc1nc2nsnc2nc1/C=C(\C=N/O)c1nnn[nH]1,4.7
NCc1nc2nsnc2nc1/C=C(/C=N\O)c1nnn[nH]1,3.5
NCc1nc2nsnc2nc1/C=C(/C=N/O)c1nnn[nH]1,1.2
NCc1nc2nsnc2nc1/C=C(\C=N\O)c1nnn[nH]1,0.0

C6H10O (±0.17 kcal/mol)

isomer,enthalpy above the lowest of these (kcal/mol)
C[C@@H]1C[C@@H](C=O)C1,0.0
C[C@@H]1C[C@H](C=O)C1,0.0

C10H9F3O3 (±0.3 kcal/mol)

isomer,enthalpy above the lowest of these (kcal/mol)
O=C[C@H](O)[C@@H](O)c1ccc(C(F)(F)F)cc1,0.7
O=C[C@H](O)[C@H](O)c1ccc(C(F)(F)F)cc1,0.0